Car cut from zinc sulfide, Zn20S20, calculated

Root-mean-square spreads of the atoms along three axes (Å): as cut 3.8 × 3.4 × 2.2, relaxed 3.5 × 2.5 × 2.1

Energy released: 31.6 eV, ±2%

As cut (Å):
Zn -5.36 -2.73 -2.68
Zn -5.37 2.68 -2.70
S -4.03 -6.75 -1.34
S -4.03 -4.03 -4.05
S -4.03 -1.34 -1.34
S -4.01 1.38 1.34
S -4.04 4.10 -1.34
Zn -2.71 -5.42 -2.73
Zn -2.66 -2.69 0.02
Zn -2.67 -0.00 -2.68
Zn -2.70 -0.02 2.68
Zn -2.73 2.67 0.01
Zn -2.71 5.36 -2.68
S -1.37 -4.02 -1.33
S -1.36 -1.37 1.31
S -1.35 1.38 -1.37
S -1.34 1.33 4.03
S -1.33 6.73 -1.33
Zn 0.01 0.01 -0.02
Zn 0.02 -0.00 5.36
S 1.38 -1.33 4.06
S 1.36 1.31 1.35
Zn 2.72 -5.41 -2.66
Zn 2.68 -2.68 0.00
Zn 2.68 0.03 2.67
Zn 2.65 2.64 0.01
Zn 2.67 5.41 -2.67
S 4.03 -4.03 -1.32
S 4.03 -1.34 -4.02
S 4.02 -1.34 1.34
S 4.02 1.36 -1.35
S 4.00 4.05 -4.03
S 4.05 6.72 -1.36
Zn 5.38 -5.40 0.02
Zn 5.38 -2.67 -2.69
Zn 5.38 0.01 -0.01
Zn 5.36 2.68 -2.71
Zn 5.37 5.39 0.02
S 6.73 -1.35 -1.37
S 6.72 4.04 -1.37

Relaxed (Å):
Zn -2.48 -3.29 -2.74
Zn -2.12 4.82 -2.60
S 1.55 -5.50 -2.92
S -2.02 -3.91 -4.79
S -3.46 -1.51 -1.58
S -3.65 1.89 0.28
S -1.66 5.43 -0.15
Zn -0.07 -4.27 -3.96
Zn -1.93 -2.42 -0.18
Zn -2.51 0.47 -1.24
Zn -2.90 1.18 2.17
Zn -1.86 3.22 -0.34
Zn 0.15 6.04 -1.29
S -1.74 -4.56 -0.80
S -0.37 -1.20 0.93
S -0.65 1.74 -1.65
S -2.23 0.57 4.10
S -0.40 6.03 -3.60
Zn 0.76 0.61 -0.24
Zn -0.55 -0.55 3.31
S 1.33 -1.68 3.91
S 1.63 1.60 1.80
Zn 0.51 -4.46 -1.00
Zn 0.99 -2.82 1.97
Zn 2.54 -0.40 2.46
Zn 3.34 2.31 0.71
Zn 1.67 5.26 -3.41
S 1.83 -4.60 0.94
S 0.99 -2.56 -2.54
S 4.31 -1.34 1.42
S 2.50 0.20 -1.84
S 3.44 3.91 -3.77
S 2.38 6.50 -1.37
Zn 3.67 -3.39 0.52
Zn 2.94 -3.73 -2.54
Zn 4.04 -1.06 -0.84
Zn 3.42 2.15 -2.39
Zn 3.75 4.78 -1.57
S 4.80 -3.15 -1.49
S 4.87 3.04 -0.61